## Calculated enthalpies of isomers (isolated molecules, 298.15 K)

### C5H11NOS (±0.8 kJ/mol)

isomer	relative enthalpy (kJ/mol)
C/N=C(\S)CCCO	0.0
C/N=C(/S)CCCO	19.4

### C13H11Cl (±1 kJ/mol)

isomer	relative enthalpy (kJ/mol)
C#CC/C=C/C(=C)c1ccc(Cl)cc1	0.0
C#CC/C=C\C(=C)c1ccc(Cl)cc1	8.3

### C15H23N3O2S (±4 kJ/mol)

isomer	relative enthalpy (kJ/mol)
CC(C)(C)S[C@@H]1CCO[C@@H]1NC(=O)Nc1ccccc1N	0.0
CCOc1ccnc([C@@H](O)[C@@H]2CN[C@H]3SCCC[C@H]3C2)n1	65.3
O=C(N[C@@H]1CCC[C@@H](Sc2cc[nH]n2)C1)C1CCOCC1	97.5
CSc1cc(NO)[nH]c1C(=O)N[C@@H]1CCC[C@@H]2CCC[C@H]21	152.9
O=S(=O)(Nc1cccnn1)[C@@H]1CCC[C@H]2CCCCC[C@H]21	162.1
CCCOc1ncc(C(=O)[C@@H]2S[C@@H](CC)CC[C@@H]2C)nn1	170.4

### C9H16N2O6S (±1.2 kJ/mol)

isomer	relative enthalpy (kJ/mol)
NS(=O)(=O)[C@@H]1CC[C@@H]([N+](=O)[O-])[C@@H]2OCOC[C@H]2C1	0.0
NS(=O)(=O)[C@@H]1CC[C@@H]([N+](=O)[O-])[C@@H]2OCOC[C@@H]2C1	4.6
NS(=O)(=O)[C@@H]1CC[C@@H]([N+](=O)[O-])[C@H]2OCOC[C@H]2C1	7.0
NS(=O)(=O)[C@@H]1CC[C@@H]([N+](=O)[O-])[C@H]2OCOC[C@@H]2C1	15.5